Computed geometry and vibrations (isolated molecules, Å, at the energy minimum)

CC(C)(NS(=O)(=O)[C@@H]1CCCN1)c1ncnc(NC(F)(F)F)n1, C11H17F3N6O2S

Harmonic vibrations (cm^-1): 12, 22, 32, 44, 62, 66, 72, 80, 119, 144, 155, 175, 182, 190, 215, 246, 255, 268, 293, 300, 321, 332, 349, 362, 372, 406, 438, 457, 467, 490, 537, 543, 547, 561, 614, 632, 653, 678, 695, 732, 748, 754, 791, 798, 852, 854, 855, 899, 920, 928, 954, 957, 965, 987, 1000, 1019, 1023, 1035, 1048, 1088, 1107, 1156, 1166, 1175, 1186, 1205, 1213, 1216, 1231, 1242, 1251, 1253, 1291, 1296, 1306, 1310, 1323, 1338, 1358, 1372, 1383, 1396, 1399, 1420, 1436, 1458, 1465, 1488, 1493, 1502, 1510, 1517, 1521, 1539, 1576, 1613, 1627, 3043, 3044, 3051, 3076, 3084, 3089, 3093, 3123, 3125, 3133, 3142, 3155, 3157, 3196, 3546, 3553, 3660
Zero-point energy: 8.444 eV
Entropy at 298.15 K (vibrations below 60 cm^-1 counted as 60): 654.7 J/(mol K)
Rotational constants (GHz): 0.636, 0.094, 0.091

40
CC(C)(NS(=O)(=O)[C@@H]1CCCN1)c1ncnc(NC(F)(F)F)n1
C -2.78 -3.00 -1.85
C 1.05 -0.49 0.34
N 1.90 3.54 1.16
H 0.16 -2.22 1.25
C 1.31 0.98 0.65
H -3.55 -3.42 -1.21
N 1.31 1.83 -0.38
H 2.32 -2.19 -0.08
S -0.32 -1.85 -1.63
F 3.49 4.78 3.28
H 3.02 -1.02 1.07
H 0.53 0.20 -1.57
N 2.15 2.94 3.38
H -4.43 -2.50 -3.17
H -2.85 -2.39 -3.94
O -0.34 -1.54 -3.02
F 2.59 4.19 5.15
C -2.03 -1.95 -1.03
H 2.97 -0.65 -0.67
H -2.13 -3.81 -2.17
C 2.44 -1.13 0.15
H -4.24 -0.21 -2.65
H -0.67 -0.69 1.63
C 2.40 4.25 3.83
C -3.40 -2.21 -3.02
N 1.59 1.30 1.90
N 0.26 -0.50 -0.89
H -2.59 -0.21 -3.29
C 1.87 2.59 2.09
N -2.79 -0.75 -1.23
H -1.93 -2.20 0.02
H 2.09 2.23 4.08
H -2.28 0.08 -0.96
H 0.87 -1.08 2.40
C 1.61 3.09 -0.06
F 1.40 5.09 3.59
O 0.36 -3.02 -1.15
H 1.63 3.81 -0.86
C -3.28 -0.72 -2.62
C 0.30 -1.16 1.48

CC(C)(O)[C@@]12CC[C@@H]1CCC[C@@H]2OCOC(F)(F)F, C13H21F3O3

Harmonic vibrations (cm^-1): 22, 26, 44, 75, 94, 104, 112, 159, 181, 193, 235, 249, 276, 300, 311, 317, 337, 345, 375, 396, 405, 422, 437, 441, 455, 470, 500, 538, 552, 585, 605, 649, 670, 710, 716, 793, 811, 848, 856, 896, 898, 934, 939, 942, 966, 976, 982, 1012, 1013, 1034, 1037, 1056, 1083, 1110, 1133, 1136, 1150, 1173, 1185, 1191, 1198, 1204, 1223, 1234, 1238, 1254, 1268, 1273, 1283, 1297, 1303, 1307, 1337, 1347, 1358, 1371, 1377, 1383, 1394, 1407, 1411, 1430, 1456, 1478, 1487, 1495, 1497, 1499, 1506, 1512, 1517, 1522, 1531, 3016, 3024, 3040, 3047, 3052, 3061, 3063, 3065, 3074, 3083, 3083, 3086, 3106, 3114, 3126, 3130, 3133, 3139, 3141, 3153, 3803
Zero-point energy: 9.199 eV
Entropy at 298.15 K (vibrations below 60 cm^-1 counted as 60): 573.5 J/(mol K)
Rotational constants (GHz): 0.667, 0.227, 0.200

40
CC(C)(O)[C@@]12CC[C@@H]1CCC[C@@H]2OCOC(F)(F)F
C -0.95 -0.71 1.55
C -0.22 0.44 -0.63
H 0.54 2.58 -0.64
H 0.57 -1.38 0.22
C 0.67 0.09 -1.85
H 0.50 -2.07 -1.59
C 0.18 -0.43 0.57
H 0.77 2.08 -2.74
C 0.41 -1.32 -2.37
F 3.29 -0.63 4.21
H -0.57 -1.40 -2.82
H 2.18 0.88 -0.91
H -3.68 -0.21 -0.46
C -0.28 1.96 -0.30
C 0.53 1.05 -3.03
H 1.23 0.75 -3.80
F 1.23 -0.04 4.13
H -0.61 -1.46 2.26
H -2.42 2.61 -0.57
H -2.95 0.83 0.74
C 2.06 -1.05 3.89
C -2.74 0.03 0.03
C -1.74 0.52 -1.02
F 1.74 -2.05 4.70
C -2.20 -1.16 0.82
H -2.95 -1.51 1.53
H 3.11 0.11 1.94
H -1.97 -1.99 0.15
H 2.63 -1.16 0.76
C -1.62 2.06 -1.07
H -1.50 2.46 -2.07
C 2.31 -0.54 1.60
H -0.41 2.12 0.76
O 2.04 0.09 -1.44
O 2.00 -1.50 2.63
H 1.15 -1.55 -3.13
O 1.25 0.26 1.26
H -1.16 0.19 2.12
H -1.96 0.05 -1.98
H -0.48 1.03 -3.45

CC(C)(O)[C@@]12CC[C@H]1CCC[C@H]2OCOC(F)(F)F, C13H21F3O3

Harmonic vibrations (cm^-1): 12, 20, 45, 94, 113, 128, 137, 178, 226, 241, 272, 281, 301, 312, 336, 338, 363, 379, 382, 398, 412, 434, 451, 468, 486, 489, 532, 542, 546, 579, 604, 649, 664, 675, 708, 791, 826, 849, 862, 875, 895, 907, 933, 943, 950, 978, 993, 1003, 1023, 1040, 1046, 1059, 1088, 1116, 1133, 1138, 1152, 1169, 1185, 1188, 1203, 1208, 1220, 1231, 1237, 1247, 1258, 1267, 1276, 1301, 1308, 1336, 1347, 1357, 1361, 1369, 1379, 1393, 1413, 1414, 1431, 1453, 1463, 1480, 1494, 1497, 1501, 1504, 1510, 1519, 1522, 1529, 1544, 2957, 2992, 3029, 3048, 3051, 3055, 3059, 3072, 3076, 3079, 3087, 3099, 3122, 3130, 3143, 3149, 3149, 3151, 3160, 3168, 3792
Zero-point energy: 9.242 eV
Entropy at 298.15 K (vibrations below 60 cm^-1 counted as 60): 555.6 J/(mol K)
Rotational constants (GHz): 0.703, 0.227, 0.211

40
CC(C)(O)[C@@]12CC[C@H]1CCC[C@H]2OCOC(F)(F)F
C 1.00 -0.30 1.39
H -1.26 -3.76 0.77
C 0.99 -1.01 2.73
O 1.11 0.51 -1.37
H 0.79 0.00 -3.33
H 0.39 -2.85 -0.85
H -1.88 -0.03 2.07
F 2.22 3.28 -3.43
O 2.36 -0.42 0.95
C -2.50 0.44 0.02
H -0.41 -0.80 -1.76
C -1.23 0.92 -0.72
F 0.22 4.09 -3.34
H 0.94 1.79 0.77
C 1.02 3.15 -2.86
H 2.40 0.01 0.09
H 1.52 -2.74 0.52
H 1.68 -0.48 3.39
H -0.44 -2.94 2.11
H -0.79 1.75 -0.17
C -0.11 -0.13 -0.95
H -3.14 -0.07 -0.70
H 2.26 0.96 -2.94
C 0.52 -2.49 0.17
C 0.11 -0.99 0.29
C -1.30 -1.53 0.62
C -0.70 -2.87 1.06
C -2.28 -0.53 1.19
H -0.29 1.37 1.98
H -1.53 1.32 -1.68
H -3.05 1.33 0.34
H 1.41 1.50 2.44
C 1.21 0.80 -2.71
F 1.19 3.38 -1.55
H -1.72 -1.78 -0.37
C 0.73 1.18 1.65
H -0.00 -1.00 3.19
H -3.23 -0.99 1.47
O 0.46 1.96 -3.12
H 1.34 -2.04 2.65

CC(C)(O)Cc1ncnc(C(=O)N[C@@H]2C[C@@H]3COCS[C@H]3O2)n1, C14H20N4O4S

Harmonic vibrations (cm^-1): 11, 18, 24, 34, 50, 68, 79, 119, 139, 161, 183, 192, 212, 227, 235, 256, 267, 304, 321, 340, 350, 356, 379, 397, 403, 406, 439, 452, 476, 504, 509, 545, 585, 592, 604, 642, 661, 667, 714, 736, 744, 805, 812, 837, 856, 898, 901, 922, 935, 937, 945, 958, 975, 983, 1006, 1012, 1016, 1023, 1028, 1096, 1109, 1114, 1135, 1140, 1150, 1158, 1174, 1186, 1201, 1224, 1240, 1254, 1266, 1276, 1293, 1297, 1302, 1321, 1335, 1344, 1350, 1356, 1367, 1388, 1394, 1400, 1415, 1420, 1427, 1446, 1457, 1466, 1476, 1484, 1497, 1498, 1507, 1507, 1518, 1556, 1580, 1620, 1782, 2947, 2984, 3006, 3036, 3039, 3041, 3044, 3067, 3112, 3114, 3116, 3120, 3126, 3128, 3133, 3133, 3147, 3193, 3595, 3726
Zero-point energy: 9.521 eV
Entropy at 298.15 K (vibrations below 60 cm^-1 counted as 60): 637.9 J/(mol K)
Rotational constants (GHz): 0.661, 0.082, 0.079

43
CC(C)(O)Cc1ncnc(C(=O)N[C@@H]2C[C@@H]3COCS[C@H]3O2)n1
C 0.38 0.70 2.44
C -2.91 -1.94 -3.74
N -0.44 0.81 -3.81
S 3.35 -0.89 4.41
C -0.61 0.45 -1.18
O -1.56 -0.52 0.78
H 5.00 0.84 4.15
C 1.85 1.39 4.17
H 1.29 0.94 4.99
C -0.72 0.21 0.32
C 2.44 0.26 3.36
H -3.31 0.12 -4.16
H 3.55 2.70 3.95
H -2.02 -0.55 -5.16
C -2.43 -0.54 -4.15
H 2.52 3.08 5.35
C 2.93 2.27 4.76
N 0.21 0.90 1.03
H 0.91 1.39 0.50
H -3.10 -1.47 -1.87
H -1.16 -2.96 -4.52
C 0.89 1.97 3.14
H -3.38 -2.56 -5.76
N -1.54 -0.12 -1.93
H -2.11 -3.89 -3.35
O 3.75 1.52 5.64
H -4.71 -1.76 -4.90
O -3.66 -1.88 -2.54
O 1.35 -0.33 2.70
C -3.88 -2.45 -4.80
H 5.09 0.02 5.74
C 4.42 0.46 5.01
N 0.39 1.21 -1.62
H -1.07 -2.59 -2.79
H -0.57 0.35 2.82
H 0.07 2.55 3.56
H 1.43 2.60 2.43
C 0.42 1.35 -2.95
H 1.22 1.95 -3.36
H -4.27 -3.42 -4.49
C -1.74 -2.90 -3.59
H 3.16 0.67 2.62
C -1.41 0.08 -3.25

CC(C)(O)Cc1ncnc(C(=O)N[C@@H]2C[C@H]3COCS[C@H]3O2)n1, C14H20N4O4S

Harmonic vibrations (cm^-1): 12, 16, 22, 37, 51, 76, 83, 124, 131, 134, 163, 184, 206, 220, 230, 254, 267, 285, 308, 331, 347, 380, 396, 397, 409, 430, 452, 457, 477, 497, 514, 552, 566, 574, 612, 667, 686, 727, 731, 738, 749, 773, 808, 844, 865, 879, 890, 909, 937, 941, 945, 950, 961, 992, 1003, 1005, 1011, 1018, 1029, 1041, 1073, 1100, 1118, 1134, 1144, 1165, 1181, 1191, 1209, 1224, 1251, 1257, 1276, 1281, 1288, 1293, 1304, 1311, 1322, 1326, 1340, 1348, 1362, 1388, 1398, 1405, 1415, 1420, 1425, 1444, 1457, 1471, 1482, 1484, 1492, 1497, 1506, 1508, 1516, 1538, 1574, 1619, 1759, 2990, 3006, 3029, 3036, 3044, 3048, 3085, 3092, 3095, 3110, 3111, 3123, 3127, 3130, 3133, 3138, 3150, 3193, 3620, 3731
Zero-point energy: 9.521 eV
Entropy at 298.15 K (vibrations below 60 cm^-1 counted as 60): 639.0 J/(mol K)
Rotational constants (GHz): 0.936, 0.073, 0.072

43
CC(C)(O)Cc1ncnc(C(=O)N[C@@H]2C[C@H]3COCS[C@H]3O2)n1
H 3.52 5.26 1.44
H 2.60 3.07 1.11
H 1.10 7.45 2.70
H 0.79 3.16 -0.53
H -0.30 -3.80 -3.21
C -0.42 -2.82 -1.35
C 1.87 3.88 1.25
H -3.22 -4.96 -3.52
N -0.72 -1.53 -1.23
H -1.16 2.65 1.39
C 1.36 3.76 2.68
H -3.06 -5.72 -0.58
O -0.63 -5.86 -1.66
H -0.01 4.45 0.38
C -1.66 -4.94 -2.02
C -1.06 -3.60 -2.45
C 0.98 -2.73 0.42
N 0.75 -1.44 0.63
H 1.67 -3.22 1.09
O -1.20 1.17 -0.80
C 2.57 5.18 0.89
C 0.61 3.56 0.47
H -2.75 -6.55 -2.92
H -2.12 -4.36 0.03
C -2.63 -4.76 -0.85
H -1.68 -5.69 -4.03
H 2.14 3.54 3.41
H -1.83 -2.96 -2.90
N 0.21 1.16 0.97
O 0.47 2.67 2.66
H 2.79 5.21 -0.17
O 1.79 6.33 1.16
C -2.37 -5.57 -3.20
S 0.42 5.24 3.21
H 0.77 0.58 1.58
H 2.51 6.44 3.08
C -0.43 0.58 -0.06
C -0.08 2.52 1.36
H -0.04 -5.39 -1.06
C 1.56 6.48 2.53
C -0.11 -0.89 -0.24
N 0.44 -3.47 -0.54
H -3.44 -4.07 -1.12